## Conformers, calculated (gas phase, atoms numbered as in the SMILES, hydrogens last, machine-learned potential, ±0.1 kcal/mol)

### c1cc2c(s1)C[C@@H]1CCO[C@@H]1CO2

| conformer | shape | energy above the lowest (kcal/mol) |
| --- | --- | --- |
| 1 | differs in other angles | 0.00 |
| 2 | differs in other angles | 0.51 |
| 3 | differs in other angles | 2.47 |

### c1cc2c(s1)C[C@@H]1CCO[C@H]1CO2

| conformer | shape | energy above the lowest (kcal/mol) |
| --- | --- | --- |
| 1 | differs in other angles | 0.00 |
| 2 | differs in other angles | 3.20 |

### NS(=O)(=O)CC(=O)c1nc[nH]c1B(O)O

| conformer | shape | energy above the lowest (kcal/mol) |
| --- | --- | --- |
| 1 | H16-N1-S2-O3 159°; N1-S2-C5-C6 62°; S2-C5-C6-O7 -18°; C5-C6-C8-N9 -2°; N11-C12-B13-O14 1°; hydrogen bond O15-H···O7 1.78 Å | 0.00 |
| 2 | H16-N1-S2-O3 38°; N1-S2-C5-C6 59°; S2-C5-C6-O7 92°; C5-C6-C8-N9 0°; N11-C12-B13-O14 -179°; hydrogen bond O14-H···O7 1.77 Å | 0.57 |

### CC(=O)N[C@@H]1C[C@@H](C(C)=O)C(=O)O1

| conformer | shape | energy above the lowest (kcal/mol) |
| --- | --- | --- |
| 1 | C1-C2-N4-C5 169°; C2-N4-C5-C6 56°; C6-C7-C8-C9 -167° | 0.00 |
| 2 | C1-C2-N4-C5 13°; C2-N4-C5-C6 -167°; C6-C7-C8-C9 -169° | 1.54 |
| 3 | C1-C2-N4-C5 -173°; C2-N4-C5-C6 -77°; C6-C7-C8-C9 -168° | 2.31 |